Computed heats of reaction (gas phase, 298.15 K, from a machine-learned potential, ±0.6 kcal/mol):

reaction,reaction enthalpy (kcal/mol),Gibbs energy of reaction (kcal/mol)
O=C(O)C1C=CCCC1 + ClCl (chlorine) → O=C(O)C1C=CCC(Cl)C1 + Cl (hydrogen chloride),-31.6,-31.1
O=C(O)C1C=CCCC1 + Cl (hydrogen chloride) → O=C(O)C1CCCC(Cl)C1,-16.7,-5.6
O=C(O)C1C=CCCC1 + Cl (hydrogen chloride) → O=C(O)C1CCCCC1Cl,-16.0,-5.1
O=C(O)C1C=CCCC1 + ClCl (chlorine) → O=C(O)C1C=CCCC1Cl + Cl (hydrogen chloride),-30.9,-30.2